Electron affinities of radicals, calculated (isolated molecules, 298.15 K, machine-learned potential, ±2 kJ/mol)

| radical | anion | electron affinity (kJ/mol) |
| --- | --- | --- |
| CC(C)C1CO[C](C#N)C1 | CC(C)C1CO[C-](C#N)C1 | 96.4 |